**Heats of reaction (calculated, isolated molecules, 298.15 K, machine-learned potential, ±0.6 kcal/mol)**

reaction: type | heat of reaction (kcal/mol) | Gibbs energy of reaction (kcal/mol)
COCSCC1CC1 + hydrogen peroxide (OO) = COCS(=O)CC1CC1 + water (O): oxidation of the sulfur atom with hydrogen peroxide | -49.1 | -47.7
COCSCC1CC1 + hydrogen ([H][H]) = COCSCC(C)C: opening of the three-membered ring with hydrogen | -37.4 | -29.6
COCSCN + hydrogen peroxide (OO) = COCS(=O)CN + water (O): oxidation of the sulfur atom with hydrogen peroxide | -49.6 | -48.3
COCSCN + chlorine (ClCl) = COCSC(N)Cl + hydrogen chloride (Cl): chlorination of a saturated carbon | -30.5 | -29.9
COCSCN(C)C + hydrogen peroxide (OO) = COCS(=O)CN(C)C + water (O): oxidation of the sulfur atom with hydrogen peroxide | -47.6 | -46.4
COCSCN(C)C + chlorine (ClCl) = COCSC(Cl)N(C)C + hydrogen chloride (Cl): chlorination of a saturated carbon | -32.5 | -31.9
COCSCOC(C)=O + chlorine (ClCl) = COC(Cl)SCOC(C)=O + hydrogen chloride (Cl): chlorination of a saturated carbon | -31.5 | -30.5
COCSCOC(C)=O + methane (C) = ethane (CC) + COCSCOC=O: exchange of groups with methane | 10.1 | 9.7
CS(=O)(=O)CSCC#N + methane (C) = acetonitrile (CC#N) + CSCS(C)(=O)=O: exchange of groups with methane | -1.2 | -2.9
CS(=O)(=O)CSCC#N + methane (C) = hydrogen cyanide (C#N) + CCSCS(C)(=O)=O: exchange of groups with methane | 6.2 | 5.6
CS(=O)(=O)CSCCN + hydrogen peroxide (OO) = CS(=O)(=O)CS(=O)CCN + water (O): oxidation of the sulfur atom with hydrogen peroxide | -47.9 | -46.4
CS(=O)(=O)CSCCN + chlorine (ClCl) = NCCSCS(=O)(=O)CCl + hydrogen chloride (Cl): chlorination of a saturated carbon | -21.6 | -21.5